**Conformers of Cl[C@@H]1NCC[C@@H]2CC[C@H]21 (computed, gas phase, atoms numbered as in the SMILES, hydrogens last, machine-learned potential, ±0.4 kJ/mol)**

conformer  shape                                                           relative energy (kJ/mol)
1          Cl1 on C2 equatorial; C7 on C6 equatorial; C8 on C9 equatorial  0.0
2          differs in other angles                                         10.7